## Calculated vibrations (gas phase, harmonic)

### COC(=O)c1cc(C=O)c2cc(N)nc([C@@H](C)NO)c2c1C, C15H17N3O4

Frequencies (harmonic, cm-1): 29, 41, 52, 60, 82, 109, 120, 136, 155, 162, 181, 196, 208, 219, 226, 242, 269, 297, 302, 303, 320, 343, 344, 359, 366, 386, 405, 415, 440, 445, 492, 506, 510, 579, 582, 618, 670, 691, 703, 722, 751, 789, 801, 812, 864, 882, 894, 912, 944, 956, 989, 1012, 1022, 1024, 1058, 1075, 1079, 1103, 1111, 1134, 1153, 1184, 1200, 1220, 1223, 1230, 1277, 1285, 1336, 1348, 1370, 1392, 1400, 1405, 1412, 1426, 1439, 1446, 1479, 1484, 1488, 1495, 1500, 1503, 1505, 1508, 1529, 1536, 1590, 1630, 1646, 1658, 1742, 1764, 2927, 3049, 3054, 3066, 3126, 3129, 3146, 3150, 3151, 3165, 3181, 3183, 3238, 3466, 3596, 3719, 3838
Zero-point energy: 195.1 kcal/mol
Entropy at 298.15 K (vibrations below 60 cm^-1 counted as 60): 627.3 J/(mol K)
Rotational constants (GHz): 0.319, 0.235, 0.141

### O=C(O)CCC(=O)[C@@H](O)c1ccc(Cl)cc1, C11H11ClO4

Frequencies (harmonic, cm-1): 21, 30, 39, 50, 60, 94, 132, 173, 212, 268, 282, 295, 331, 351, 402, 415, 458, 465, 504, 515, 525, 572, 621, 639, 647, 694, 725, 750, 787, 834, 844, 857, 880, 955, 968, 986, 1006, 1035, 1037, 1106, 1119, 1124, 1156, 1176, 1193, 1214, 1231, 1235, 1268, 1307, 1322, 1326, 1366, 1400, 1428, 1433, 1440, 1458, 1465, 1530, 1624, 1646, 1767, 1811, 2999, 3057, 3077, 3112, 3126, 3176, 3194, 3213, 3214, 3702, 3770
Zero-point energy: 129.0 kcal/mol
Entropy at 298.15 K (vibrations below 60 cm^-1 counted as 60): 526.7 J/(mol K)
Rotational constants (GHz): 1.050, 0.198, 0.184